# Tautomers, computed (gas phase, 298.15 K, machine-learned potential, ±0.5 kcal/mol)

tautomer A             tautomer B          ΔH (A to B) (kcal/mol)  ΔG (A to B) (kcal/mol)  B at equilibrium (%)
COC(=O)C1N=CC(=O)C=N1  COC(=O)c1ncc(O)cn1  -20.6                   -20.4                   >99
COC(O)=C1N=CC(=O)C=N1  COC(=O)c1ncc(O)cn1  -19.9                   -20.3                   >99
COC(=O)C1=NCC(=O)C=N1  COC(=O)c1ncc(O)cn1  -21.6                   -20.8                   >99